**Conformers (computed, isolated molecules, atoms numbered as in the SMILES, hydrogens last, from a machine-learned potential, ±0.4 kJ/mol)**

COC(=O)[C@H]1S[C@@H](C(=O)CC(F)(F)F)CCC[C@@]1(C)C(F)(F)F:

| conformer | shape | relative energy (kJ/mol) |
| --- | --- | --- |
| 1 | C1-O2-C3-O4 4°; O2-C3-C5-S6 -36°; S6-C7-C8-O9 102°; C7-C8-C10-C11 -90°; C8-C10-C11-F12 178° | 0.00 |
| 2 | C1-O2-C3-O4 3°; O2-C3-C5-S6 -36°; S6-C7-C8-O9 113°; C7-C8-C10-C11 -54°; C8-C10-C11-F12 -167° | 0.59 |
| 3 | C1-O2-C3-O4 3°; O2-C3-C5-S6 75°; S6-C7-C8-O9 109°; C7-C8-C10-C11 -89°; C8-C10-C11-F12 62° | 1.53 |
| 4 | C1-O2-C3-O4 -3°; O2-C3-C5-S6 151°; S6-C7-C8-O9 114°; C7-C8-C10-C11 -55°; C8-C10-C11-F12 73° | 3.55 |

NCC(=O)O/N=C/CO:

| conformer | shape | relative energy (kJ/mol) |
| --- | --- | --- |
| 1 | H10-N1-C2-C3 -59°; N1-C2-C3-O4 -3°; C2-C3-O5-N6 177°; C3-O5-N6-C7 174°; N6-C7-C8-O9 -1°; hydrogen bond O9-H···N6 2.08 Å | 0.00 |
| 2 | H10-N1-C2-C3 60°; N1-C2-C3-O4 1°; C2-C3-O5-N6 1°; C3-O5-N6-C7 -179°; N6-C7-C8-O9 0°; hydrogen bond O9-H···N6 2.10 Å | 3.18 |
| 3 | H10-N1-C2-C3 57°; N1-C2-C3-O4 1°; C2-C3-O5-N6 -178°; C3-O5-N6-C7 -173°; N6-C7-C8-O9 -119° | 3.75 |
| 4 | H10-N1-C2-C3 -57°; N1-C2-C3-O4 0°; C2-C3-O5-N6 0°; C3-O5-N6-C7 179°; N6-C7-C8-O9 -121° | 4.68 |
| 5 | H10-N1-C2-C3 40°; N1-C2-C3-O4 -24°; C2-C3-O5-N6 172°; C3-O5-N6-C7 169°; N6-C7-C8-O9 -2°; hydrogen bond O9-H···N6 2.08 Å | 5.56 |

O=C(/C=C/S)Cc1ccc(C(F)(F)F)cc1:

| conformer | shape | relative energy (kJ/mol) |
| --- | --- | --- |
| 1 | O1-C2-C3-C4 -3°; C3-C4-S5-H19 -1°; O1-C2-C6-C7 -117°; C2-C6-C7-C8 -119°; C9-C10-C11-F12 -32° | 0.00 |
| 2 | O1-C2-C3-C4 2°; C3-C4-S5-H19 -179°; O1-C2-C6-C7 108°; C2-C6-C7-C8 -64°; C9-C10-C11-F12 35° | 0.58 |
| 3 | O1-C2-C3-C4 -2°; C3-C4-S5-H19 179°; O1-C2-C6-C7 -109°; C2-C6-C7-C8 -116°; C9-C10-C11-F12 -150° | 0.63 |
| 4 | O1-C2-C3-C4 0°; C3-C4-S5-H19 179°; O1-C2-C6-C7 110°; C2-C6-C7-C8 114°; C9-C10-C11-F12 148° | 0.64 |
| 5 | O1-C2-C3-C4 176°; C3-C4-S5-H19 0°; O1-C2-C6-C7 -99°; C2-C6-C7-C8 -130°; C9-C10-C11-F12 -152° | 1.23 |

C=CC[C@H](F)c1ccc([N+](=O)[O-])cc1:

| conformer | shape | relative energy (kJ/mol) |
| --- | --- | --- |
| 1 | C1-C2-C3-C4 112°; C2-C3-C4-F5 -177°; C3-C4-C6-C7 -95°; C8-C9-N10-O11 -179° | 0.00 |
| 2 | C1-C2-C3-C4 -120°; C2-C3-C4-F5 -62°; C3-C4-C6-C7 -81°; C8-C9-N10-O11 -180° | 0.03 |
| 3 | C1-C2-C3-C4 118°; C2-C3-C4-F5 63°; C3-C4-C6-C7 -73°; C8-C9-N10-O11 1° | 0.42 |
| 4 | C1-C2-C3-C4 -114°; C2-C3-C4-F5 -169°; C3-C4-C6-C7 -88°; C8-C9-N10-O11 1° | 0.52 |
| 5 | C1-C2-C3-C4 120°; C2-C3-C4-F5 -62°; C3-C4-C6-C7 107°; C8-C9-N10-O11 1° | 2.28 |

N#CCC(=O)OC(=O)CC#N:

| conformer | shape | relative energy (kJ/mol) |
| --- | --- | --- |
| 1 | C2-C3-C4-O5 -148°; C3-C4-O6-C7 48°; C4-O6-C7-O8 17°; O6-C7-C9-C10 -168° | 0.00 |
| 2 | C2-C3-C4-O5 -136°; C3-C4-O6-C7 -161°; C4-O6-C7-O8 24°; O6-C7-C9-C10 48° | 4.83 |
| 3 | C2-C3-C4-O5 -138°; C3-C4-O6-C7 159°; C4-O6-C7-O8 -30°; O6-C7-C9-C10 173° | 6.46 |
| 4 | C2-C3-C4-O5 15°; C3-C4-O6-C7 -33°; C4-O6-C7-O8 -5°; O6-C7-C9-C10 -176° | 9.49 |

CC(=O)OC/N=C/C(C)(C)C:

| conformer | shape | relative energy (kJ/mol) |
| --- | --- | --- |
| 1 | C1-C2-O4-C5 -175°; C2-O4-C5-N6 78°; O4-C5-N6-C7 -123°; N6-C7-C8-C9 121° | 0.00 |
| 2 | C1-C2-O4-C5 179°; C2-O4-C5-N6 179°; O4-C5-N6-C7 0°; N6-C7-C8-C9 121° | 0.69 |
| 3 | C1-C2-O4-C5 -179°; C2-O4-C5-N6 -179°; O4-C5-N6-C7 179°; N6-C7-C8-C9 0° | 10.40 |